Conformers (computed, isolated molecules, atoms numbered as in the SMILES, hydrogens last, from a machine-learned potential, ±0.1 kcal/mol):

**O=C(O)CCC(=O)OC(=O)CB(O)O**

| conformer | shape | ΔE (kcal/mol) |
| --- | --- | --- |
| 1 | O1-C2-O3-H15 0°; O1-C2-C4-C5 -140°; C2-C4-C5-C6 68°; C4-C5-C6-O7 152°; C5-C6-O8-C9 -149°; hydrogen bond O14-H···O10 1.95 Å | 0.00 |
| 2 | O1-C2-O3-H15 0°; O1-C2-C4-C5 -135°; C2-C4-C5-C6 178°; C4-C5-C6-O7 110°; C5-C6-O8-C9 -152°; hydrogen bond O14-H···O10 1.97 Å | 4.13 |

**CC(=O)N[C@H]1C[C@@H]1C**

| conformer | shape | ΔE (kcal/mol) |
| --- | --- | --- |
| 1 | C1-C2-N4-C5 -174°; C2-N4-C5-C6 -143° | 0.00 |
| 2 | C1-C2-N4-C5 10°; C2-N4-C5-C6 -148° | 0.72 |
| 3 | C1-C2-N4-C5 173°; C2-N4-C5-C6 78° | 0.73 |
| 4 | C1-C2-N4-C5 -9°; C2-N4-C5-C6 79° | 1.11 |
| 5 | C1-C2-N4-C5 178°; C2-N4-C5-C6 -37° | 2.75 |

**CC#CCSSCCO**

| conformer | shape | ΔE (kcal/mol) |
| --- | --- | --- |
| 1 | C3-C4-S5-S6 -67°; C4-S5-S6-C7 110°; S5-S6-C7-C8 -70°; S6-C7-C8-O9 -61°; C7-C8-O9-H19 71° | 0.00 |
| 2 | C3-C4-S5-S6 37°; C4-S5-S6-C7 87°; S5-S6-C7-C8 -64°; S6-C7-C8-O9 -56°; C7-C8-O9-H19 59° | 0.63 |
| 3 | C3-C4-S5-S6 71°; C4-S5-S6-C7 -89°; S5-S6-C7-C8 -66°; S6-C7-C8-O9 -60°; C7-C8-O9-H19 56° | 0.78 |
| 4 | C3-C4-S5-S6 178°; C4-S5-S6-C7 -87°; S5-S6-C7-C8 -70°; S6-C7-C8-O9 -61°; C7-C8-O9-H19 58° | 1.45 |
| 5 | C3-C4-S5-S6 63°; C4-S5-S6-C7 86°; S5-S6-C7-C8 68°; S6-C7-C8-O9 60°; C7-C8-O9-H19 -56° | 1.78 |

**CP(C)CS(=O)(=O)O**

| conformer | shape | ΔE (kcal/mol) |
| --- | --- | --- |
| 1 | C1-P2-C4-S5 -89°; P2-C4-S5-O6 50°; C4-S5-O8-H17 75° | 0.00 |
| 2 | C1-P2-C4-S5 -52°; P2-C4-S5-O6 -69°; C4-S5-O8-H17 106° | 1.16 |
| 3 | C1-P2-C4-S5 -37°; P2-C4-S5-O6 -41°; C4-S5-O8-H17 107° | 1.54 |
| 4 | C1-P2-C4-S5 -177°; P2-C4-S5-O6 177°; C4-S5-O8-H17 107° | 1.79 |
| 5 | C1-P2-C4-S5 -36°; P2-C4-S5-O6 -172°; C4-S5-O8-H17 -101° | 1.92 |

**CC(=O)N[C@H](C)C(C)(C)c1cc(C(N)=O)cc(C(F)(F)F)c1**

| conformer | shape | ΔE (kcal/mol) |
| --- | --- | --- |
| 1 | C1-C2-N4-C5 -175°; C2-N4-C5-C6 -122°; N4-C5-C7-C8 76°; C5-C7-C10-C11 -52°; C11-C12-C13-N14 29°; hydrogen bond N14-H···O3 2.03 Å | 0.00 |
| 2 | C1-C2-N4-C5 175°; C2-N4-C5-C6 -133°; N4-C5-C7-C8 -50°; C5-C7-C10-C11 60°; C11-C12-C13-N14 14° | 4.46 |
| 3 | C1-C2-N4-C5 173°; C2-N4-C5-C6 -131°; N4-C5-C7-C8 -54°; C5-C7-C10-C11 -118°; C11-C12-C13-N14 -162° | 4.58 |
| 4 | C1-C2-N4-C5 173°; C2-N4-C5-C6 -127°; N4-C5-C7-C8 -177°; C5-C7-C10-C11 -84°; C11-C12-C13-N14 -21° | 4.99 |

**N[C@H]1CCc2nnc(/C=N/O)cc2C1**

| conformer | shape | ΔE (kcal/mol) |
| --- | --- | --- |
| 1 | H15-N1-C2-C3 179°; N7-C8-C9-N10 180°; C9-N10-O11-H23 180° | 0.00 |
| 2 | H15-N1-C2-C3 177°; N7-C8-C9-N10 -180°; C9-N10-O11-H23 -180° | 0.38 |
| 3 | H15-N1-C2-C3 -62°; N7-C8-C9-N10 179°; C9-N10-O11-H23 180° | 0.65 |
| 4 | H15-N1-C2-C3 -68°; N7-C8-C9-N10 179°; C9-N10-O11-H23 180° | 0.97 |
| 5 | H15-N1-C2-C3 179°; N7-C8-C9-N10 1°; C9-N10-O11-H23 180° | 4.76 |